Conformers, calculated (isolated molecules, atoms numbered as in the SMILES, hydrogens last, from a machine-learned potential, ±0.4 kJ/mol)

**O/N=C(/CCl)c1ccco1**

conformer: shape, energy above the lowest (kJ/mol)
- 1: H11-O1-N2-C3 179°; N2-C3-C4-Cl5 -107°; N2-C3-C6-C7 8°, 0.0
- 2: H11-O1-N2-C3 -180°; N2-C3-C4-Cl5 -110°; N2-C3-C6-C7 -180°, 13.4
- 3: H11-O1-N2-C3 1°; N2-C3-C4-Cl5 112°; N2-C3-C6-C7 178°, 19.0

16
O/N=C(/CCl)c1ccco1 conformer 1, 0.0 kJ/mol
O -0.227 0.443 2.537
N -0.146 -0.858 2.047
C -0.059 -0.893 0.764
C 0.036 -2.272 0.196
Cl 1.691 -2.602 -0.400
C -0.045 0.242 -0.136
C 0.020 1.600 0.005
C 0.006 2.141 -1.313
C -0.072 1.082 -2.156
O -0.104 -0.081 -1.466
H -0.299 0.296 3.483
H -0.179 -2.995 0.974
H -0.629 -2.403 -0.651
H 0.074 2.130 0.936
H 0.047 3.178 -1.594
H -0.114 0.992 -3.226

16
O/N=C(/CCl)c1ccco1 conformer 2, 13.4 kJ/mol
O 0.010 -2.492 -1.059
N -1.059 -1.617 -1.185
C -0.874 -0.488 -0.597
C -2.046 0.436 -0.724
Cl -1.693 1.823 -1.801
C 0.265 -0.012 0.165
C 0.443 1.195 0.783
C 1.730 1.151 1.389
C 2.236 -0.073 1.092
O 1.365 -0.794 0.351
H -0.300 -3.256 -1.551
H -2.332 0.854 0.236
H -2.876 -0.106 -1.162
H -0.249 2.018 0.781
H 2.214 1.923 1.959
H 3.164 -0.562 1.325

16
O/N=C(/CCl)c1ccco1 conformer 3, 19.0 kJ/mol
O 2.542 -0.360 1.275
N 1.861 -1.329 0.582
C 0.725 -1.037 0.043
C 0.109 -2.181 -0.699
Cl -1.380 -2.774 0.102
C 0.001 0.221 0.037
C -1.183 0.571 -0.542
C -1.400 1.946 -0.227
C -0.342 2.338 0.521
O 0.525 1.303 0.695
H 2.029 0.461 1.274
H 0.815 -3.002 -0.721
H -0.177 -1.898 -1.708
H -1.830 -0.081 -1.100
H -2.235 2.558 -0.515
H -0.061 3.265 0.984

**C=CO[C@H](C)C=C**

- 1: C1-C2-O3-C4 0°; C2-O3-C4-C5 -163°; O3-C4-C6-C7 -133°, 0.0
- 2: C1-C2-O3-C4 0°; C2-O3-C4-C5 -80°; O3-C4-C6-C7 0°, 2.5
- 3: C1-C2-O3-C4 174°; C2-O3-C4-C5 -170°; O3-C4-C6-C7 -124°, 3.1
- 4: C1-C2-O3-C4 -175°; C2-O3-C4-C5 -161°; O3-C4-C6-C7 6°, 3.2
- 5: C1-C2-O3-C4 0°; C2-O3-C4-C5 -80°; O3-C4-C6-C7 132°, 4.4

17
C=CO[C@H](C)C=C conformer 1, 0.0 kJ/mol
C 1.300 -1.459 1.315
C 0.990 -1.792 0.062
O 0.127 -1.184 -0.787
C -0.573 -0.032 -0.311
C -1.737 0.158 -1.263
C 0.323 1.170 -0.298
C 0.428 2.010 0.728
H 0.906 -0.593 1.820
H 2.002 -2.082 1.844
H 1.431 -2.654 -0.419
H -0.943 -0.232 0.699
H -2.360 -0.734 -1.276
H -1.367 0.339 -2.271
H -2.337 1.011 -0.953
H 0.871 1.348 -1.217
H 1.050 2.891 0.676
H -0.109 1.835 1.651

17
C=CO[C@H](C)C=C conformer 2, 2.5 kJ/mol
C 1.370 -0.802 -1.995
C 0.904 0.406 -1.672
O 0.226 0.788 -0.566
C -0.048 -0.206 0.414
C -1.251 -1.043 0.006
C -0.294 0.481 1.723
C -0.260 1.795 1.920
H 1.239 -1.682 -1.386
H 1.908 -0.904 -2.923
H 1.050 1.255 -2.325
H 0.835 -0.845 0.518
H -1.447 -1.809 0.756
H -1.083 -1.530 -0.952
H -2.127 -0.402 -0.073
H -0.531 -0.187 2.544
H -0.465 2.211 2.896
H -0.028 2.475 1.114

17
C=CO[C@H](C)C=C conformer 3, 3.1 kJ/mol
C 2.654 0.775 1.263
C 1.555 0.635 0.528
O 0.443 0.020 1.012
C -0.700 0.063 0.149
C -1.860 -0.441 0.979
C -0.476 -0.774 -1.072
C -0.565 -0.305 -2.315
H 3.517 1.262 0.840
H 2.700 0.404 2.276
H 1.490 0.992 -0.493
H -0.876 1.101 -0.152
H -1.972 0.168 1.873
H -1.678 -1.472 1.280
H -2.781 -0.403 0.400
H -0.238 -1.816 -0.890
H -0.794 0.736 -2.503
H -0.420 -0.945 -3.173

17
C=CO[C@H](C)C=C conformer 4, 3.2 kJ/mol
C -0.640 -2.461 -1.328
C -0.177 -1.636 -0.393
O -0.771 -0.444 -0.124
C -0.085 0.370 0.820
C -1.088 1.384 1.334
C 1.118 1.042 0.223
C 1.450 1.003 -1.065
H -1.501 -2.205 -1.926
H -0.146 -3.405 -1.489
H 0.693 -1.871 0.209
H 0.243 -0.264 1.652
H -1.461 1.981 0.504
H -1.925 0.879 1.811
H -0.616 2.048 2.056
H 1.723 1.605 0.925
H 2.321 1.527 -1.428
H 0.861 0.447 -1.780

**CO/C=C/C(=O)OCC(N)=O**

- 1: C1-O2-C3-C4 0°; C3-C4-C5-O6 -1°; C4-C5-O7-C8 -176°; C5-O7-C8-C9 -88°; O7-C8-C9-N10 59°; hydrogen bond N10-H···O6 2.05 Å, 0.0
- 2: C1-O2-C3-C4 0°; C3-C4-C5-O6 1°; C4-C5-O7-C8 -179°; C5-O7-C8-C9 -176°; O7-C8-C9-N10 3°, 1.4
- 3: C1-O2-C3-C4 1°; C3-C4-C5-O6 179°; C4-C5-O7-C8 174°; C5-O7-C8-C9 88°; O7-C8-C9-N10 -58°; hydrogen bond N10-H···O6 2.05 Å, 2.6
- 4: C1-O2-C3-C4 1°; C3-C4-C5-O6 2°; C4-C5-O7-C8 -179°; C5-O7-C8-C9 -90°; O7-C8-C9-N10 -6°, 2.7
- 5: C1-O2-C3-C4 0°; C3-C4-C5-O6 -177°; C4-C5-O7-C8 -179°; C5-O7-C8-C9 -86°; O7-C8-C9-N10 -9°, 5.0

**CO/C=C\C(=O)OCC(N)=O**

- 1: C1-O2-C3-C4 -180°; C3-C4-C5-O6 179°; C4-C5-O7-C8 180°; C5-O7-C8-C9 -180°; O7-C8-C9-N10 -1°, 0.0
- 2: C1-O2-C3-C4 -179°; C3-C4-C5-O6 -1°; C4-C5-O7-C8 180°; C5-O7-C8-C9 178°; O7-C8-C9-N10 -1°, 6.2
- 3: C1-O2-C3-C4 178°; C3-C4-C5-O6 177°; C4-C5-O7-C8 176°; C5-O7-C8-C9 87°; O7-C8-C9-N10 -62°; hydrogen bond N10-H···O6 2.03 Å, 6.7

**CN[C@H]1[C@H]([N+](=O)[O-])OCN1[C@H](SCC#N)c1nc[nH]n1**

- 1: C1-N2-C3-C4 71°; C3-C4-N5-O6 79°; C9-N10-C11-S12 64°; N10-C11-S12-C13 63°; C11-S12-C13-C14 68°, 0.0
- 2: C1-N2-C3-C4 177°; C3-C4-N5-O6 -122°; C9-N10-C11-S12 69°; N10-C11-S12-C13 57°; C11-S12-C13-C14 58°, 0.2
- 3: C1-N2-C3-C4 -180°; C3-C4-N5-O6 60°; C9-N10-C11-S12 69°; N10-C11-S12-C13 56°; C11-S12-C13-C14 -83°, 3.1
- 4: C1-N2-C3-C4 178°; C3-C4-N5-O6 -93°; C9-N10-C11-S12 178°; N10-C11-S12-C13 -68°; C11-S12-C13-C14 -87°, 5.0
- 5: C1-N2-C3-C4 82°; C3-C4-N5-O6 -101°; C9-N10-C11-S12 -60°; N10-C11-S12-C13 -53°; C11-S12-C13-C14 -172°, 10.4

**COc1cccc(C(C)(C)C)n1**

- 1: C1-O2-C3-C4 180°; C6-C7-C8-C9 -121°, 0.0
- 2: C1-O2-C3-C4 180°; C6-C7-C8-C9 180°, 5.1
- 3: C1-O2-C3-C4 0°; C6-C7-C8-C9 0°, 16.5
- 4: C1-O2-C3-C4 0°; C6-C7-C8-C9 -180°, 20.7